## Calculated enthalpies of homolysis (isolated molecules, 298.15 K, from a machine-learned potential, ±0.02 eV)

### C[Si](C)(C)CC#CF

{"bond": "C-Si", "radicals_formed": "[CH3] + C[Si](C)CC#CF", "enthalpy_of_homolysis_ev": 4.040}
{"bond": "C-Si", "radicals_formed": "C[Si](C)C + [CH2]C#CF", "enthalpy_of_homolysis_ev": 3.599}
{"bond": "C-C", "radicals_formed": "[CH2][Si](C)(C)C + [C]#CF", "enthalpy_of_homolysis_ev": 5.359}
{"bond": "C-F", "radicals_formed": "[C]#CC[Si](C)(C)C + [F]", "enthalpy_of_homolysis_ev": 5.440}
{"bond": "C-H", "radicals_formed": "[CH2][Si](C)(C)CC#CF + [H]", "enthalpy_of_homolysis_ev": 4.390}
{"bond": "C-H", "radicals_formed": "C[Si](C)(C)[CH]C#CF + [H]", "enthalpy_of_homolysis_ev": 3.887}

### CC(C)COC(=O)CC(C)(C)C

{"bond": "C-C", "radicals_formed": "[CH3] + C[CH]COC(=O)CC(C)(C)C", "enthalpy_of_homolysis_ev": 3.865}
{"bond": "C-C", "radicals_formed": "C[CH]C + [CH2]OC(=O)CC(C)(C)C", "enthalpy_of_homolysis_ev": 3.841}
{"bond": "C-O", "radicals_formed": "[CH2]C(C)C + CC(C)(C)CC([O])=O", "enthalpy_of_homolysis_ev": 3.889}
{"bond": "C-O", "radicals_formed": "CC(C)C[O] + CC(C)(C)C[C]=O", "enthalpy_of_homolysis_ev": 4.318}
{"bond": "C-C", "radicals_formed": "CC(C)CO[C]=O + [CH2]C(C)(C)C", "enthalpy_of_homolysis_ev": 4.062}
{"bond": "C-C", "radicals_formed": "[CH2]C(=O)OCC(C)C + C[C](C)C", "enthalpy_of_homolysis_ev": 3.615}
{"bond": "C-C", "radicals_formed": "C[C](C)CC(=O)OCC(C)C + [CH3]", "enthalpy_of_homolysis_ev": 3.777}
{"bond": "C-H", "radicals_formed": "[CH2]C(C)COC(=O)CC(C)(C)C + [H]", "enthalpy_of_homolysis_ev": 4.419}
{"bond": "C-H", "radicals_formed": "C[C](C)COC(=O)CC(C)(C)C + [H]", "enthalpy_of_homolysis_ev": 4.238}
{"bond": "C-H", "radicals_formed": "CC(C)[CH]OC(=O)CC(C)(C)C + [H]", "enthalpy_of_homolysis_ev": 4.266}
{"bond": "C-H", "radicals_formed": "CC(C)COC(=O)[CH]C(C)(C)C + [H]", "enthalpy_of_homolysis_ev": 4.123}
{"bond": "C-H", "radicals_formed": "[CH2]C(C)(C)CC(=O)OCC(C)C + [H]", "enthalpy_of_homolysis_ev": 4.448}

### CC(C)(C)C1COC1=O

{"bond": "C-C", "radicals_formed": "[CH3] + C[C](C)C1COC1=O", "enthalpy_of_homolysis_ev": 3.787}
{"bond": "C-C", "radicals_formed": "C[C](C)C + O=C1[CH]CO1", "enthalpy_of_homolysis_ev": 3.817}
{"bond": "C-H", "radicals_formed": "[CH2]C(C)(C)C1COC1=O + [H]", "enthalpy_of_homolysis_ev": 4.441}
{"bond": "C-H", "radicals_formed": "CC(C)(C)[C]1COC1=O + [H]", "enthalpy_of_homolysis_ev": 4.207}
{"bond": "C-H", "radicals_formed": "CC(C)(C)C1[CH]OC1=O + [H]", "enthalpy_of_homolysis_ev": 4.375}

### CC1CC2CCCC1C2

{"bond": "C-C", "radicals_formed": "[CH3] + [CH]1CC2CCCC1C2", "enthalpy_of_homolysis_ev": 3.784}
{"bond": "C-H", "radicals_formed": "[CH2]C1CC2CCCC1C2 + [H]", "enthalpy_of_homolysis_ev": 4.400}
{"bond": "C-H", "radicals_formed": "C[C]1CC2CCCC1C2 + [H]", "enthalpy_of_homolysis_ev": 4.125}
{"bond": "C-H", "radicals_formed": "CC1[CH]C2CCCC1C2 + [H]", "enthalpy_of_homolysis_ev": 4.250}
{"bond": "C-H", "radicals_formed": "CC1C[C]2CCCC1C2 + [H]", "enthalpy_of_homolysis_ev": 4.443}
{"bond": "C-H", "radicals_formed": "CC1CC2[CH]CCC1C2 + [H]", "enthalpy_of_homolysis_ev": 4.293}
{"bond": "C-H", "radicals_formed": "CC1CC2C[CH]CC1C2 + [H]", "enthalpy_of_homolysis_ev": 4.226}
{"bond": "C-H", "radicals_formed": "CC1CC2CC[CH]C1C2 + [H]", "enthalpy_of_homolysis_ev": 4.293}
{"bond": "C-H", "radicals_formed": "CC1CC2CCC[C]1C2 + [H]", "enthalpy_of_homolysis_ev": 4.456}
{"bond": "C-H", "radicals_formed": "CC1CC2[CH]C1CCC2 + [H]", "enthalpy_of_homolysis_ev": 4.383}

### NCC(O)C(O)CCl

{"bond": "C-N", "radicals_formed": "[NH2] + [CH2]C(O)C(O)CCl", "enthalpy_of_homolysis_ev": 3.883}
{"bond": "C-C", "radicals_formed": "[CH2]N + O[CH]C(O)CCl", "enthalpy_of_homolysis_ev": 3.556}
{"bond": "C-O", "radicals_formed": "NC[CH]C(O)CCl + [OH]", "enthalpy_of_homolysis_ev": 4.270}
{"bond": "C-C", "radicals_formed": "NC[CH]O + O[CH]CCl", "enthalpy_of_homolysis_ev": 3.612}
{"bond": "C-O", "radicals_formed": "NCC(O)[CH]CCl + [OH]", "enthalpy_of_homolysis_ev": 4.221}
{"bond": "C-C", "radicals_formed": "NCC(O)[CH]O + [CH2]Cl", "enthalpy_of_homolysis_ev": 3.743}
{"bond": "C-Cl", "radicals_formed": "[CH2]C(O)C(O)CN + [Cl]", "enthalpy_of_homolysis_ev": 3.726}
{"bond": "N-H", "radicals_formed": "[NH]CC(O)C(O)CCl + [H]", "enthalpy_of_homolysis_ev": 4.364}
{"bond": "C-H", "radicals_formed": "N[CH]C(O)C(O)CCl + [H]", "enthalpy_of_homolysis_ev": 4.049}
{"bond": "C-H", "radicals_formed": "NC[C](O)C(O)CCl + [H]", "enthalpy_of_homolysis_ev": 4.102}
{"bond": "O-H", "radicals_formed": "NCC([O])C(O)CCl + [H]", "enthalpy_of_homolysis_ev": 4.677}
{"bond": "C-H", "radicals_formed": "NCC(O)[C](O)CCl + [H]", "enthalpy_of_homolysis_ev": 4.025}
{"bond": "O-H", "radicals_formed": "NCC(O)C([O])CCl + [H]", "enthalpy_of_homolysis_ev": 4.731}
{"bond": "C-H", "radicals_formed": "NCC(O)C(O)[CH]Cl + [H]", "enthalpy_of_homolysis_ev": 4.304}

### COC=CC(=O)CCO

{"bond": "C-O", "radicals_formed": "[CH3] + [O]C=CC(=O)CCO", "enthalpy_of_homolysis_ev": 2.864}
{"bond": "C-O", "radicals_formed": "C[O] + [CH]=CC(=O)CCO", "enthalpy_of_homolysis_ev": 4.505}
{"bond": "C-C", "radicals_formed": "[CH]=COC + O=[C]CCO", "enthalpy_of_homolysis_ev": 4.382}
{"bond": "C-C", "radicals_formed": "COC=C[C]=O + [CH2]CO", "enthalpy_of_homolysis_ev": 3.699}
{"bond": "C-C", "radicals_formed": "[CH2]C(=O)C=COC + [CH2]O", "enthalpy_of_homolysis_ev": 3.629}
{"bond": "C-O", "radicals_formed": "[CH2]CC(=O)C=COC + [OH]", "enthalpy_of_homolysis_ev": 4.185}
{"bond": "C-H", "radicals_formed": "[CH2]OC=CC(=O)CCO + [H]", "enthalpy_of_homolysis_ev": 4.329}
{"bond": "C-H", "radicals_formed": "CO[C]=CC(=O)CCO + [H]", "enthalpy_of_homolysis_ev": 4.772}
{"bond": "C-H", "radicals_formed": "COC=[C]C(=O)CCO + [H]", "enthalpy_of_homolysis_ev": 4.890}
{"bond": "C-H", "radicals_formed": "COC=CC(=O)[CH]CO + [H]", "enthalpy_of_homolysis_ev": 4.065}
{"bond": "C-H", "radicals_formed": "COC=CC(=O)C[CH]O + [H]", "enthalpy_of_homolysis_ev": 4.102}
{"bond": "O-H", "radicals_formed": "COC=CC(=O)CC[O] + [H]", "enthalpy_of_homolysis_ev": 4.673}